**Bond dissociation enthalpies (computed, isolated molecules, 298.15 K, some bonds left out, from a machine-learned potential, ±3 kJ/mol)**

COC(=O)c1cccc(NC(=O)CC=O)c1

{"bond": "C-C", "radicals_formed": "[CH2]C(=O)Nc1cccc(C(=O)OC)c1 + formyl radical ([CH]=O)", "bond_dissociation_enthalpy_kj_per_mol": 336}
{"bond": "C-C", "radicals_formed": "COC(=O)c1cccc(N[C]=O)c1 + [CH2]C=O", "bond_dissociation_enthalpy_kj_per_mol": 339}
{"bond": "C-N", "radicals_formed": "COC(=O)c1cccc([NH])c1 + O=[C]CC=O", "bond_dissociation_enthalpy_kj_per_mol": 364}
{"bond": "C-O", "radicals_formed": "methyl radical ([CH3]) + [O]C(=O)c1cccc(NC(=O)CC=O)c1", "bond_dissociation_enthalpy_kj_per_mol": 367}
{"bond": "C-H", "radicals_formed": "COC(=O)c1cccc(NC(=O)[CH]C=O)c1 + hydrogen atom ([H])", "bond_dissociation_enthalpy_kj_per_mol": 375}
{"bond": "C-H", "radicals_formed": "COC(=O)c1cccc(NC(=O)C[C]=O)c1 + hydrogen atom ([H])", "bond_dissociation_enthalpy_kj_per_mol": 379}
{"bond": "C-H", "radicals_formed": "[CH2]OC(=O)c1cccc(NC(=O)CC=O)c1 + hydrogen atom ([H])", "bond_dissociation_enthalpy_kj_per_mol": 415}
{"bond": "N-H", "radicals_formed": "COC(=O)c1cccc([N]C(=O)CC=O)c1 + hydrogen atom ([H])", "bond_dissociation_enthalpy_kj_per_mol": 417}
{"bond": "C-O", "radicals_formed": "methoxy radical (C[O]) + O=[C]c1cccc(NC(=O)CC=O)c1", "bond_dissociation_enthalpy_kj_per_mol": 421}
{"bond": "C-C", "radicals_formed": "CO[C]=O + O=CCC(=O)Nc1c[c]ccc1", "bond_dissociation_enthalpy_kj_per_mol": 451}
{"bond": "C-H", "radicals_formed": "COC(=O)c1c[c]cc(NC(=O)CC=O)c1 + hydrogen atom ([H])", "bond_dissociation_enthalpy_kj_per_mol": 472}
{"bond": "C-N", "radicals_formed": "COC(=O)c1c[c]ccc1 + [NH]C(=O)CC=O", "bond_dissociation_enthalpy_kj_per_mol": 472}
{"bond": "C-H", "radicals_formed": "COC(=O)c1cc[c]c(NC(=O)CC=O)c1 + hydrogen atom ([H])", "bond_dissociation_enthalpy_kj_per_mol": 474}
{"bond": "C-H", "radicals_formed": "COC(=O)c1[c]ccc(NC(=O)CC=O)c1 + hydrogen atom ([H])", "bond_dissociation_enthalpy_kj_per_mol": 478}
{"bond": "C-H", "radicals_formed": "COC(=O)c1[c]c(NC(=O)CC=O)ccc1 + hydrogen atom ([H])", "bond_dissociation_enthalpy_kj_per_mol": 479}

COC(=O)c1cccc(NC(=O)CCO)c1

{"bond": "C-C", "radicals_formed": "[CH2]C(=O)Nc1cccc(C(=O)OC)c1 + [CH2]O", "bond_dissociation_enthalpy_kj_per_mol": 359}
{"bond": "C-N", "radicals_formed": "COC(=O)c1cccc([NH])c1 + O=[C]CCO", "bond_dissociation_enthalpy_kj_per_mol": 359}
{"bond": "C-O", "radicals_formed": "methyl radical ([CH3]) + [O]C(=O)c1cccc(NC(=O)CCO)c1", "bond_dissociation_enthalpy_kj_per_mol": 368}
{"bond": "C-C", "radicals_formed": "COC(=O)c1cccc(N[C]=O)c1 + [CH2]CO", "bond_dissociation_enthalpy_kj_per_mol": 379}
{"bond": "C-H", "radicals_formed": "COC(=O)c1cccc(NC(=O)C[CH]O)c1 + hydrogen atom ([H])", "bond_dissociation_enthalpy_kj_per_mol": 394}
{"bond": "C-H", "radicals_formed": "COC(=O)c1cccc(NC(=O)[CH]CO)c1 + hydrogen atom ([H])", "bond_dissociation_enthalpy_kj_per_mol": 400}
{"bond": "C-O", "radicals_formed": "[CH2]CC(=O)Nc1cccc(C(=O)OC)c1 + hydroxyl radical ([OH])", "bond_dissociation_enthalpy_kj_per_mol": 405}
{"bond": "N-H", "radicals_formed": "COC(=O)c1cccc([N]C(=O)CCO)c1 + hydrogen atom ([H])", "bond_dissociation_enthalpy_kj_per_mol": 409}
{"bond": "C-H", "radicals_formed": "[CH2]OC(=O)c1cccc(NC(=O)CCO)c1 + hydrogen atom ([H])", "bond_dissociation_enthalpy_kj_per_mol": 415}
{"bond": "C-O", "radicals_formed": "methoxy radical (C[O]) + O=[C]c1cccc(NC(=O)CCO)c1", "bond_dissociation_enthalpy_kj_per_mol": 423}
{"bond": "O-H", "radicals_formed": "COC(=O)c1cccc(NC(=O)CC[O])c1 + hydrogen atom ([H])", "bond_dissociation_enthalpy_kj_per_mol": 452}
{"bond": "C-C", "radicals_formed": "CO[C]=O + O=C(CCO)Nc1c[c]ccc1", "bond_dissociation_enthalpy_kj_per_mol": 452}
{"bond": "C-N", "radicals_formed": "COC(=O)c1c[c]ccc1 + [NH]C(=O)CCO", "bond_dissociation_enthalpy_kj_per_mol": 467}
{"bond": "C-H", "radicals_formed": "COC(=O)c1c[c]cc(NC(=O)CCO)c1 + hydrogen atom ([H])", "bond_dissociation_enthalpy_kj_per_mol": 473}
{"bond": "C-H", "radicals_formed": "COC(=O)c1cc[c]c(NC(=O)CCO)c1 + hydrogen atom ([H])", "bond_dissociation_enthalpy_kj_per_mol": 475}
{"bond": "C-H", "radicals_formed": "COC(=O)c1[c]c(NC(=O)CCO)ccc1 + hydrogen atom ([H])", "bond_dissociation_enthalpy_kj_per_mol": 479}
{"bond": "C-H", "radicals_formed": "COC(=O)c1[c]ccc(NC(=O)CCO)c1 + hydrogen atom ([H])", "bond_dissociation_enthalpy_kj_per_mol": 479}

COC(=O)c1cccc(NC(=O)CCl)c1

{"bond": "C-Cl", "radicals_formed": "[CH2]C(=O)Nc1cccc(C(=O)OC)c1 + chlorine atom ([Cl])", "bond_dissociation_enthalpy_kj_per_mol": 335}
{"bond": "C-C", "radicals_formed": "COC(=O)c1cccc(N[C]=O)c1 + [CH2]Cl", "bond_dissociation_enthalpy_kj_per_mol": 357}
{"bond": "C-N", "radicals_formed": "COC(=O)c1cccc([NH])c1 + O=[C]CCl", "bond_dissociation_enthalpy_kj_per_mol": 361}
{"bond": "C-O", "radicals_formed": "methyl radical ([CH3]) + [O]C(=O)c1cccc(NC(=O)CCl)c1", "bond_dissociation_enthalpy_kj_per_mol": 368}
{"bond": "C-H", "radicals_formed": "COC(=O)c1cccc(NC(=O)[CH]Cl)c1 + hydrogen atom ([H])", "bond_dissociation_enthalpy_kj_per_mol": 388}
{"bond": "C-H", "radicals_formed": "[CH2]OC(=O)c1cccc(NC(=O)CCl)c1 + hydrogen atom ([H])", "bond_dissociation_enthalpy_kj_per_mol": 416}
{"bond": "N-H", "radicals_formed": "COC(=O)c1cccc([N]C(=O)CCl)c1 + hydrogen atom ([H])", "bond_dissociation_enthalpy_kj_per_mol": 416}
{"bond": "C-O", "radicals_formed": "methoxy radical (C[O]) + O=[C]c1cccc(NC(=O)CCl)c1", "bond_dissociation_enthalpy_kj_per_mol": 423}
{"bond": "C-C", "radicals_formed": "CO[C]=O + O=C(CCl)Nc1c[c]ccc1", "bond_dissociation_enthalpy_kj_per_mol": 452}
{"bond": "C-H", "radicals_formed": "COC(=O)c1c[c]cc(NC(=O)CCl)c1 + hydrogen atom ([H])", "bond_dissociation_enthalpy_kj_per_mol": 473}
{"bond": "C-N", "radicals_formed": "COC(=O)c1c[c]ccc1 + [NH]C(=O)CCl", "bond_dissociation_enthalpy_kj_per_mol": 475}
{"bond": "C-H", "radicals_formed": "COC(=O)c1cc[c]c(NC(=O)CCl)c1 + hydrogen atom ([H])", "bond_dissociation_enthalpy_kj_per_mol": 475}
{"bond": "C-H", "radicals_formed": "COC(=O)c1[c]ccc(NC(=O)CCl)c1 + hydrogen atom ([H])", "bond_dissociation_enthalpy_kj_per_mol": 479}
{"bond": "C-H", "radicals_formed": "COC(=O)c1[c]c(NC(=O)CCl)ccc1 + hydrogen atom ([H])", "bond_dissociation_enthalpy_kj_per_mol": 479}

COC(=O)c1cccc(NC(=O)CN)c1

{"bond": "C-C", "radicals_formed": "COC(=O)c1cccc(N[C]=O)c1 + [CH2]N", "bond_dissociation_enthalpy_kj_per_mol": 348}
{"bond": "C-N", "radicals_formed": "[CH2]C(=O)Nc1cccc(C(=O)OC)c1 + amino radical ([NH2])", "bond_dissociation_enthalpy_kj_per_mol": 356}
{"bond": "C-N", "radicals_formed": "COC(=O)c1cccc([NH])c1 + NC[C]=O", "bond_dissociation_enthalpy_kj_per_mol": 361}
{"bond": "C-O", "radicals_formed": "methyl radical ([CH3]) + NCC(=O)Nc1cccc(C([O])=O)c1", "bond_dissociation_enthalpy_kj_per_mol": 366}
{"bond": "C-H", "radicals_formed": "COC(=O)c1cccc(NC(=O)[CH]N)c1 + hydrogen atom ([H])", "bond_dissociation_enthalpy_kj_per_mol": 370}
{"bond": "C-H", "radicals_formed": "[CH2]OC(=O)c1cccc(NC(=O)CN)c1 + hydrogen atom ([H])", "bond_dissociation_enthalpy_kj_per_mol": 416}
{"bond": "N-H", "radicals_formed": "COC(=O)c1cccc([N]C(=O)CN)c1 + hydrogen atom ([H])", "bond_dissociation_enthalpy_kj_per_mol": 417}
{"bond": "N-H", "radicals_formed": "COC(=O)c1cccc(NC(=O)C[NH])c1 + hydrogen atom ([H])", "bond_dissociation_enthalpy_kj_per_mol": 419}
{"bond": "C-O", "radicals_formed": "methoxy radical (C[O]) + NCC(=O)Nc1cccc([C]=O)c1", "bond_dissociation_enthalpy_kj_per_mol": 421}
{"bond": "C-C", "radicals_formed": "CO[C]=O + NCC(=O)Nc1c[c]ccc1", "bond_dissociation_enthalpy_kj_per_mol": 452}
{"bond": "C-H", "radicals_formed": "COC(=O)c1c[c]cc(NC(=O)CN)c1 + hydrogen atom ([H])", "bond_dissociation_enthalpy_kj_per_mol": 472}
{"bond": "C-N", "radicals_formed": "COC(=O)c1c[c]ccc1 + [NH]C(=O)CN", "bond_dissociation_enthalpy_kj_per_mol": 473}
{"bond": "C-H", "radicals_formed": "COC(=O)c1cc[c]c(NC(=O)CN)c1 + hydrogen atom ([H])", "bond_dissociation_enthalpy_kj_per_mol": 475}
{"bond": "C-H", "radicals_formed": "COC(=O)c1[c]ccc(NC(=O)CN)c1 + hydrogen atom ([H])", "bond_dissociation_enthalpy_kj_per_mol": 478}
{"bond": "C-H", "radicals_formed": "COC(=O)c1[c]c(NC(=O)CN)ccc1 + hydrogen atom ([H])", "bond_dissociation_enthalpy_kj_per_mol": 479}

COC(=O)c1cccc(NC(=O)CNC(C)=O)c1

{"bond": "C-C", "radicals_formed": "COC(=O)c1cccc(N[C]=O)c1 + [CH2]NC(C)=O", "bond_dissociation_enthalpy_kj_per_mol": 351}
{"bond": "C-H", "radicals_formed": "COC(=O)c1cccc(NC(=O)[CH]NC(C)=O)c1 + hydrogen atom ([H])", "bond_dissociation_enthalpy_kj_per_mol": 359}
{"bond": "C-O", "radicals_formed": "methyl radical ([CH3]) + CC(=O)NCC(=O)Nc1cccc(C([O])=O)c1", "bond_dissociation_enthalpy_kj_per_mol": 365}
{"bond": "C-N", "radicals_formed": "COC(=O)c1cccc([NH])c1 + CC(=O)NC[C]=O", "bond_dissociation_enthalpy_kj_per_mol": 369}
{"bond": "C-C", "radicals_formed": "COC(=O)c1cccc(NC(=O)CN[C]=O)c1 + methyl radical ([CH3])", "bond_dissociation_enthalpy_kj_per_mol": 383}
{"bond": "C-N", "radicals_formed": "[CH2]C(=O)Nc1cccc(C(=O)OC)c1 + CC([NH])=O", "bond_dissociation_enthalpy_kj_per_mol": 396}
{"bond": "C-N", "radicals_formed": "COC(=O)c1cccc(NC(=O)C[NH])c1 + acetyl radical (C[C]=O)", "bond_dissociation_enthalpy_kj_per_mol": 402}
{"bond": "C-H", "radicals_formed": "[CH2]C(=O)NCC(=O)Nc1cccc(C(=O)OC)c1 + hydrogen atom ([H])", "bond_dissociation_enthalpy_kj_per_mol": 412}
{"bond": "C-H", "radicals_formed": "[CH2]OC(=O)c1cccc(NC(=O)CNC(C)=O)c1 + hydrogen atom ([H])", "bond_dissociation_enthalpy_kj_per_mol": 415}
{"bond": "N-H", "radicals_formed": "COC(=O)c1cccc([N]C(=O)CNC(C)=O)c1 + hydrogen atom ([H])", "bond_dissociation_enthalpy_kj_per_mol": 417}
{"bond": "C-O", "radicals_formed": "methoxy radical (C[O]) + CC(=O)NCC(=O)Nc1cccc([C]=O)c1", "bond_dissociation_enthalpy_kj_per_mol": 420}
{"bond": "C-C", "radicals_formed": "CO[C]=O + CC(=O)NCC(=O)Nc1c[c]ccc1", "bond_dissociation_enthalpy_kj_per_mol": 450}
{"bond": "N-H", "radicals_formed": "COC(=O)c1cccc(NC(=O)C[N]C(C)=O)c1 + hydrogen atom ([H])", "bond_dissociation_enthalpy_kj_per_mol": 455}
{"bond": "C-H", "radicals_formed": "COC(=O)c1c[c]cc(NC(=O)CNC(C)=O)c1 + hydrogen atom ([H])", "bond_dissociation_enthalpy_kj_per_mol": 472}
{"bond": "C-N", "radicals_formed": "COC(=O)c1c[c]ccc1 + CC(=O)NCC([NH])=O", "bond_dissociation_enthalpy_kj_per_mol": 474}
{"bond": "C-H", "radicals_formed": "COC(=O)c1cc[c]c(NC(=O)CNC(C)=O)c1 + hydrogen atom ([H])", "bond_dissociation_enthalpy_kj_per_mol": 474}
{"bond": "C-H", "radicals_formed": "COC(=O)c1[c]ccc(NC(=O)CNC(C)=O)c1 + hydrogen atom ([H])", "bond_dissociation_enthalpy_kj_per_mol": 478}
{"bond": "C-H", "radicals_formed": "COC(=O)c1[c]c(NC(=O)CNC(C)=O)ccc1 + hydrogen atom ([H])", "bond_dissociation_enthalpy_kj_per_mol": 480}

COC(=O)c1cccc(NC(=O)CSC)c1

{"bond": "C-S", "radicals_formed": "[CH2]C(=O)Nc1cccc(C(=O)OC)c1 + C[S]", "bond_dissociation_enthalpy_kj_per_mol": 298}
{"bond": "C-S", "radicals_formed": "COC(=O)c1cccc(NC(=O)C[S])c1 + methyl radical ([CH3])", "bond_dissociation_enthalpy_kj_per_mol": 313}
{"bond": "C-C", "radicals_formed": "COC(=O)c1cccc(N[C]=O)c1 + [CH2]SC", "bond_dissociation_enthalpy_kj_per_mol": 342}
{"bond": "C-N", "radicals_formed": "COC(=O)c1cccc([NH])c1 + CSC[C]=O", "bond_dissociation_enthalpy_kj_per_mol": 362}
{"bond": "C-O", "radicals_formed": "methyl radical ([CH3]) + CSCC(=O)Nc1cccc(C([O])=O)c1", "bond_dissociation_enthalpy_kj_per_mol": 367}
{"bond": "C-H", "radicals_formed": "COC(=O)c1cccc(NC(=O)[CH]SC)c1 + hydrogen atom ([H])", "bond_dissociation_enthalpy_kj_per_mol": 374}
{"bond": "C-H", "radicals_formed": "[CH2]SCC(=O)Nc1cccc(C(=O)OC)c1 + hydrogen atom ([H])", "bond_dissociation_enthalpy_kj_per_mol": 398}
{"bond": "N-H", "radicals_formed": "COC(=O)c1cccc([N]C(=O)CSC)c1 + hydrogen atom ([H])", "bond_dissociation_enthalpy_kj_per_mol": 414}
{"bond": "C-H", "radicals_formed": "[CH2]OC(=O)c1cccc(NC(=O)CSC)c1 + hydrogen atom ([H])", "bond_dissociation_enthalpy_kj_per_mol": 415}
{"bond": "C-O", "radicals_formed": "methoxy radical (C[O]) + CSCC(=O)Nc1cccc([C]=O)c1", "bond_dissociation_enthalpy_kj_per_mol": 422}
{"bond": "C-C", "radicals_formed": "CO[C]=O + CSCC(=O)Nc1c[c]ccc1", "bond_dissociation_enthalpy_kj_per_mol": 452}
{"bond": "C-N", "radicals_formed": "COC(=O)c1c[c]ccc1 + CSCC([NH])=O", "bond_dissociation_enthalpy_kj_per_mol": 471}
{"bond": "C-H", "radicals_formed": "COC(=O)c1c[c]cc(NC(=O)CSC)c1 + hydrogen atom ([H])", "bond_dissociation_enthalpy_kj_per_mol": 472}
{"bond": "C-H", "radicals_formed": "COC(=O)c1cc[c]c(NC(=O)CSC)c1 + hydrogen atom ([H])", "bond_dissociation_enthalpy_kj_per_mol": 475}
{"bond": "C-H", "radicals_formed": "COC(=O)c1[c]ccc(NC(=O)CSC)c1 + hydrogen atom ([H])", "bond_dissociation_enthalpy_kj_per_mol": 479}
{"bond": "C-H", "radicals_formed": "COC(=O)c1[c]c(NC(=O)CSC)ccc1 + hydrogen atom ([H])", "bond_dissociation_enthalpy_kj_per_mol": 479}

COC(=O)c1cccc(NC(=O)C[N+](=O)[O-])c1

{"bond": "C-N", "radicals_formed": "[CH2]C(=O)Nc1cccc(C(=O)OC)c1 + O=[N+][O-]", "bond_dissociation_enthalpy_kj_per_mol": 228}
{"bond": "C-C", "radicals_formed": "COC(=O)c1cccc(N[C]=O)c1 + [CH2][N+](=O)[O-]", "bond_dissociation_enthalpy_kj_per_mol": 355}
{"bond": "C-N", "radicals_formed": "COC(=O)c1cccc([NH])c1 + O=[C]C[N+](=O)[O-]", "bond_dissociation_enthalpy_kj_per_mol": 365}
{"bond": "C-O", "radicals_formed": "methyl radical ([CH3]) + [O]C(=O)c1cccc(NC(=O)C[N+](=O)[O-])c1", "bond_dissociation_enthalpy_kj_per_mol": 369}
{"bond": "C-H", "radicals_formed": "COC(=O)c1cccc(NC(=O)[CH][N+](=O)[O-])c1 + hydrogen atom ([H])", "bond_dissociation_enthalpy_kj_per_mol": 399}
{"bond": "C-H", "radicals_formed": "[CH2]OC(=O)c1cccc(NC(=O)C[N+](=O)[O-])c1 + hydrogen atom ([H])", "bond_dissociation_enthalpy_kj_per_mol": 416}
{"bond": "C-O", "radicals_formed": "methoxy radical (C[O]) + O=[C]c1cccc(NC(=O)C[N+](=O)[O-])c1", "bond_dissociation_enthalpy_kj_per_mol": 423}
{"bond": "C-C", "radicals_formed": "CO[C]=O + O=C(C[N+](=O)[O-])Nc1c[c]ccc1", "bond_dissociation_enthalpy_kj_per_mol": 451}
{"bond": "C-H", "radicals_formed": "COC(=O)c1c[c]cc(NC(=O)C[N+](=O)[O-])c1 + hydrogen atom ([H])", "bond_dissociation_enthalpy_kj_per_mol": 473}
{"bond": "C-N", "radicals_formed": "COC(=O)c1c[c]ccc1 + [NH]C(=O)C[N+](=O)[O-]", "bond_dissociation_enthalpy_kj_per_mol": 474}
{"bond": "C-H", "radicals_formed": "COC(=O)c1cc[c]c(NC(=O)C[N+](=O)[O-])c1 + hydrogen atom ([H])", "bond_dissociation_enthalpy_kj_per_mol": 475}
{"bond": "C-H", "radicals_formed": "COC(=O)c1[c]ccc(NC(=O)C[N+](=O)[O-])c1 + hydrogen atom ([H])", "bond_dissociation_enthalpy_kj_per_mol": 479}
{"bond": "C-H", "radicals_formed": "COC(=O)c1[c]c(NC(=O)C[N+](=O)[O-])ccc1 + hydrogen atom ([H])", "bond_dissociation_enthalpy_kj_per_mol": 480}

COCC(=O)Nc1cccc(Br)c1

{"bond": "C-Br", "radicals_formed": "COCC(=O)Nc1c[c]ccc1 + bromine atom ([Br])", "bond_dissociation_enthalpy_kj_per_mol": 343}
{"bond": "C-O", "radicals_formed": "methoxy radical (C[O]) + [CH2]C(=O)Nc1cccc(Br)c1", "bond_dissociation_enthalpy_kj_per_mol": 348}
{"bond": "C-O", "radicals_formed": "methyl radical ([CH3]) + [O]CC(=O)Nc1cccc(Br)c1", "bond_dissociation_enthalpy_kj_per_mol": 352}
{"bond": "C-C", "radicals_formed": "[CH2]OC + O=[C]Nc1cccc(Br)c1", "bond_dissociation_enthalpy_kj_per_mol": 360}
{"bond": "C-N", "radicals_formed": "COC[C]=O + [NH]c1cccc(Br)c1", "bond_dissociation_enthalpy_kj_per_mol": 364}
{"bond": "C-H", "radicals_formed": "CO[CH]C(=O)Nc1cccc(Br)c1 + hydrogen atom ([H])", "bond_dissociation_enthalpy_kj_per_mol": 371}
{"bond": "C-H", "radicals_formed": "[CH2]OCC(=O)Nc1cccc(Br)c1 + hydrogen atom ([H])", "bond_dissociation_enthalpy_kj_per_mol": 408}
{"bond": "N-H", "radicals_formed": "COCC(=O)[N]c1cccc(Br)c1 + hydrogen atom ([H])", "bond_dissociation_enthalpy_kj_per_mol": 432}
{"bond": "C-H", "radicals_formed": "COCC(=O)Nc1c[c]cc(Br)c1 + hydrogen atom ([H])", "bond_dissociation_enthalpy_kj_per_mol": 471}
{"bond": "C-H", "radicals_formed": "COCC(=O)Nc1[c]ccc(Br)c1 + hydrogen atom ([H])", "bond_dissociation_enthalpy_kj_per_mol": 477}
{"bond": "C-N", "radicals_formed": "COCC([NH])=O + Brc1c[c]ccc1", "bond_dissociation_enthalpy_kj_per_mol": 477}
{"bond": "C-H", "radicals_formed": "COCC(=O)Nc1[c]c(Br)ccc1 + hydrogen atom ([H])", "bond_dissociation_enthalpy_kj_per_mol": 479}
{"bond": "C-H", "radicals_formed": "COCC(=O)Nc1cc[c]c(Br)c1 + hydrogen atom ([H])", "bond_dissociation_enthalpy_kj_per_mol": 480}